Computed conformers of CC(C)[C@@H]1NC[C@@H]1Br (gas phase, atoms numbered as in the SMILES, hydrogens last, ±0.1 kcal/mol)

| conformer | shape | relative energy (kcal/mol) |
| --- | --- | --- |
| 1 | C1-C2-C4-N5 175° | 0.00 |
| 2 | C1-C2-C4-N5 -59° | 0.93 |
| 3 | C1-C2-C4-N5 -176° | 1.60 |
| 4 | C1-C2-C4-N5 46° | 2.18 |
| 5 | C1-C2-C4-N5 52° | 3.26 |